**Electron affinities of radicals, computed (isolated molecules, 298.15 K, ±2 kJ/mol)**

radical                     anion                        electron affinity (kJ/mol)
[NH]C1CCC(=O)C(C(=O)O)C1    [NH-]C1CCC(=O)C(C(=O)O)C1    178.2
NC1CCC(=O)[C](C(=O)O)C1     NC1CCC(=O)[C-](C(=O)O)C1     296.2
NC1CCC(=O)C(C([O])=O)C1     NC1CCC(=O)C(C(=O)[O-])C1     376.5
[O]C(=O)C(NC1CO1)C1CO1      O=C([O-])C(NC1CO1)C1CO1      395.9
O=C(O)[C](NC1CO1)C1CO1      O=C(O)[C-](NC1CO1)C1CO1      174.5
BrC1=CC(Br)=N[N]1           Brc1cc(Br)[n-]n1             347.6
C[N+](C)([O-])CC[CH]C(=O)O  C[N+](C)([O-])CC[CH-]C(=O)O  189.9
C[N+](C)([O-])CCCC([O])=O   C[N+](C)([O-])CCCC(=O)[O-]   355.1